# Vibrations of NS(=O)(=O)[C@H]1C[C@@H](C(=O)O)C[C@@H]1CBr, C7H12BrNO4S (computed, isolated molecules, harmonic)

Frequencies (harmonic, cm-1): 42, 52, 68, 73, 83, 124, 148, 181, 219, 238, 276, 322, 334, 370, 416, 438, 464, 510, 550, 571, 573, 620, 636, 644, 680, 735, 773, 832, 875, 886, 921, 944, 973, 999, 1036, 1060, 1078, 1091, 1130, 1162, 1177, 1186, 1206, 1220, 1236, 1265, 1284, 1308, 1318, 1324, 1342, 1366, 1389, 1404, 1422, 1483, 1485, 1499, 1593, 1814, 3032, 3062, 3074, 3084, 3095, 3106, 3132, 3139, 3176, 3538, 3650, 3774
Zero-point energy: 127.7 kcal/mol
Entropy at 298.15 K (vibrations below 60 cm^-1 counted as 60): 512.3 J/(mol K)
Rotational constants (GHz): 0.651, 0.331, 0.255